Enthalpies of isomers, computed (isolated molecules, 298.15 K, from a machine-learned potential, ±1.3 kJ/mol)

C14H21N3O2S2:

isomer: ΔH relative to the lowest isomer listed (kJ/mol)
C[C@H](Sc1cccc(/C=N\O)c1)[C@]1(N(C)CN)OCCS1: 13
C[C@H](Sc1cccc(/C=N/O)c1)[C@]1(N(C)CN)OCCS1: 0
C[C@H](Sc1cccc(/C=N/O)c1)[C@@]1(N(C)CN)OCCS1: 2
C[C@H](Sc1cccc(/C=N\O)c1)[C@@]1(N(C)CN)OCCS1: 14

C15H16N2O3S:

CS[C@H]1CC[C@H](C(=O)Oc2ccnc3cc(O)ncc23)C1: 5
CS[C@H]1CC[C@@H](C(=O)Oc2ccnc3cc(O)ncc23)C1: 0